Enthalpies of homolysis, calculated (gas phase, 298.15 K, from a machine-learned potential, ±0.02 eV)

CN(C)CC(=O)c1cccc(CN)c1

| bond | radicals formed | enthalpy of homolysis (eV) |
| --- | --- | --- |
| C-N | [CH3] + C[N]CC(=O)c1cccc(CN)c1 | 3.423 |
| C-N | C[N]C + [CH2]C(=O)c1cccc(CN)c1 | 3.155 |
| C-C | [CH2]N(C)C + NCc1cccc([C]=O)c1 | 3.230 |
| C-C | CN(C)C[C]=O + NCc1c[c]ccc1 | 4.173 |
| C-C | CN(C)CC(=O)c1c[c]ccc1 + [CH2]N | 4.136 |
| C-N | [CH2]c1cccc(C(=O)CN(C)C)c1 + [NH2] | 3.185 |
| C-H | [CH2]N(C)CC(=O)c1cccc(CN)c1 + [H] | 4.018 |
| C-H | CN(C)[CH]C(=O)c1cccc(CN)c1 + [H] | 3.344 |
| C-H | CN(C)CC(=O)c1[c]ccc(CN)c1 + [H] | 4.855 |
| C-H | CN(C)CC(=O)c1c[c]cc(CN)c1 + [H] | 4.877 |
| C-H | CN(C)CC(=O)c1cc[c]c(CN)c1 + [H] | 4.885 |
| C-H | CN(C)CC(=O)c1cccc([CH]N)c1 + [H] | 3.486 |
| N-H | CN(C)CC(=O)c1cccc(C[NH])c1 + [H] | 4.335 |
| C-H | CN(C)CC(=O)c1[c]c(CN)ccc1 + [H] | 4.815 |

CN(C)CC(=O)c1cccc(Cl)c1

| bond | radicals formed | enthalpy of homolysis (eV) |
| --- | --- | --- |
| C-N | [CH3] + C[N]CC(=O)c1cccc(Cl)c1 | 3.435 |
| C-N | C[N]C + [CH2]C(=O)c1cccc(Cl)c1 | 3.167 |
| C-C | [CH2]N(C)C + O=[C]c1cccc(Cl)c1 | 3.269 |
| C-C | CN(C)C[C]=O + Clc1c[c]ccc1 | 4.163 |
| C-Cl | CN(C)CC(=O)c1c[c]ccc1 + [Cl] | 4.192 |
| C-H | [CH2]N(C)CC(=O)c1cccc(Cl)c1 + [H] | 4.032 |
| C-H | CN(C)[CH]C(=O)c1cccc(Cl)c1 + [H] | 3.325 |
| C-H | CN(C)CC(=O)c1[c]ccc(Cl)c1 + [H] | 4.876 |
| C-H | CN(C)CC(=O)c1c[c]cc(Cl)c1 + [H] | 4.893 |
| C-H | CN(C)CC(=O)c1cc[c]c(Cl)c1 + [H] | 4.962 |
| C-H | CN(C)CC(=O)c1[c]c(Cl)ccc1 + [H] | 4.865 |